A distorted molecule: calculated positions (Å) and forces (eV/Å, ±0.009); atoms in the order of the SMILES, hydrogens last

## C[Si](C)(C)[C@@H]1C[C@@H]1/C=C/Br

Energy above the relaxed shape: 0.447 eV

| atom | x (Å) | y (Å) | z (Å) | Fx (eV/Å) | Fy (eV/Å) | Fz (eV/Å) |
| --- | --- | --- | --- | --- | --- | --- |
| C1 | 0.227 | 1.521 | 2.508 | -1.619 | 0.802 | -0.845 |
| Si2 | 0.432 | 0.652 | 0.834 | 0.522 | 0.885 | 0.733 |
| C3 | 1.154 | 1.866 | -0.409 | -0.310 | 0.959 | 1.008 |
| C4 | 1.611 | -0.745 | 1.127 | 1.101 | -0.661 | -1.781 |
| C5 | -1.241 | 0.088 | 0.286 | 0.029 | 1.020 | -0.002 |
| C6 | -1.702 | -1.309 | 0.418 | -2.121 | 0.856 | -1.137 |
| C7 | -1.512 | -0.669 | -0.985 | 0.866 | -1.676 | 1.133 |
| C8 | -0.435 | -1.239 | -1.797 | 0.988 | 0.438 | -1.101 |
| C9 | -0.454 | -1.148 | -3.151 | -0.434 | -0.366 | 1.975 |
| Br10 | 0.892 | -1.793 | -4.196 | 1.181 | -0.541 | -0.814 |
| H11 | 1.126 | 1.933 | 2.913 | 0.726 | 0.135 | 0.148 |
| H12 | -0.495 | 2.392 | 2.405 | 0.730 | -0.933 | 0.078 |
| H13 | -0.210 | 0.856 | 3.245 | -0.044 | -0.181 | 0.150 |
| H14 | 2.148 | 2.245 | -0.056 | -0.798 | -0.331 | -0.397 |
| H15 | 1.251 | 1.369 | -1.362 | 0.090 | 0.121 | -0.422 |
| H16 | 0.450 | 2.753 | -0.478 | 0.841 | -0.961 | -0.156 |
| H17 | 2.010 | -1.168 | 0.141 | -0.606 | 0.433 | 1.211 |
| H18 | 2.512 | -0.411 | 1.639 | -0.040 | 0.222 | 0.156 |
| H19 | 1.212 | -1.567 | 1.695 | -0.277 | -0.336 | 0.228 |
| H20 | -2.011 | 0.845 | 0.450 | 0.132 | -0.154 | 0.154 |
| H21 | -1.073 | -2.075 | 0.730 | 1.263 | -1.017 | 0.291 |
| H22 | -2.738 | -1.481 | 0.685 | 0.082 | 0.088 | 0.097 |
| H23 | -2.391 | -0.457 | -1.532 | -0.806 | 0.348 | -0.271 |
| H24 | 0.476 | -1.660 | -1.303 | -0.967 | 0.406 | -0.443 |
| H25 | -1.282 | -0.833 | -3.742 | -0.526 | 0.448 | 0.012 |